**Electron affinities of radicals (computed, isolated molecules, 298.15 K, ±0.4 kcal/mol)**

radical	anion	electron affinity (kcal/mol)
CSC1[N]C1CO	CSC1[N-]C1CO	43.9
CSC1NC1C[O]	CSC1NC1C[O-]	57.7